Bonds broken and formed (computed, gas phase, 298.15 K, bond dissociation enthalpies in kJ/mol, machine-learned potential, ±2 kJ/mol)

CSc1cccc(F)n1 + methane (C) -> ethane (CC) + Fc1cccc(S)n1
Broken: C-S in CSc1cccc(F)n1 310, C-H in methane (C) 438
Formed: C-C in ethane (CC) 377, S-H in Fc1cccc(S)n1 360
ΔH = 748 - 737 = 11 kJ/mol